**Bond strengths (computed, isolated molecules, 298.15 K, machine-learned potential, ±2 kJ/mol)**

**ClCc1cccc(Cc2ccccc2)c1**

{"bond": "C-H", "radicals_formed": "ClCc1[c]ccc(Cc2ccccc2)c1 + [H]", "bond_dissociation_enthalpy_kj_per_mol": 474.1}
{"bond": "C-H", "radicals_formed": "ClCc1[c]c(Cc2ccccc2)ccc1 + [H]", "bond_dissociation_enthalpy_kj_per_mol": 473.1}
{"bond": "C-H", "radicals_formed": "ClCc1cccc(Cc2cc[c]cc2)c1 + [H]", "bond_dissociation_enthalpy_kj_per_mol": 472.5}
{"bond": "C-H", "radicals_formed": "ClCc1cc[c]c(Cc2ccccc2)c1 + [H]", "bond_dissociation_enthalpy_kj_per_mol": 472.4}
{"bond": "C-H", "radicals_formed": "ClCc1c[c]cc(Cc2ccccc2)c1 + [H]", "bond_dissociation_enthalpy_kj_per_mol": 471.7}
{"bond": "C-H", "radicals_formed": "ClCc1cccc(Cc2[c]cccc2)c1 + [H]", "bond_dissociation_enthalpy_kj_per_mol": 471.1}
{"bond": "C-H", "radicals_formed": "ClCc1cccc(Cc2c[c]ccc2)c1 + [H]", "bond_dissociation_enthalpy_kj_per_mol": 470.8}
{"bond": "C-C", "radicals_formed": "[CH2]Cl + [c]1cccc(Cc2ccccc2)c1", "bond_dissociation_enthalpy_kj_per_mol": 421.6}
{"bond": "C-C", "radicals_formed": "ClCc1c[c]ccc1 + [CH2]c1ccccc1", "bond_dissociation_enthalpy_kj_per_mol": 380.7}
{"bond": "C-C", "radicals_formed": "[CH2]c1cccc(CCl)c1 + [c]1ccccc1", "bond_dissociation_enthalpy_kj_per_mol": 379.5}
{"bond": "C-H", "radicals_formed": "Cl[CH]c1cccc(Cc2ccccc2)c1 + [H]", "bond_dissociation_enthalpy_kj_per_mol": 361.5}
{"bond": "C-H", "radicals_formed": "ClCc1cccc([CH]c2ccccc2)c1 + [H]", "bond_dissociation_enthalpy_kj_per_mol": 347.3}
{"bond": "C-Cl", "radicals_formed": "[Cl] + [CH2]c1cccc(Cc2ccccc2)c1", "bond_dissociation_enthalpy_kj_per_mol": 299.7}

**FC(F)(F)c1cccc(C2CC2)c1**

{"bond": "C-F", "radicals_formed": "[F] + F[C](F)c1cccc(C2CC2)c1", "bond_dissociation_enthalpy_kj_per_mol": 500.4}
{"bond": "C-H", "radicals_formed": "FC(F)(F)c1[c]ccc(C2CC2)c1 + [H]", "bond_dissociation_enthalpy_kj_per_mol": 479.4}
{"bond": "C-C", "radicals_formed": "FC(F)(F)c1c[c]ccc1 + [CH]1CC1", "bond_dissociation_enthalpy_kj_per_mol": 475.0}
{"bond": "C-H", "radicals_formed": "FC(F)(F)c1[c]c(C2CC2)ccc1 + [H]", "bond_dissociation_enthalpy_kj_per_mol": 474.8}
{"bond": "C-H", "radicals_formed": "FC(F)(F)c1c[c]cc(C2CC2)c1 + [H]", "bond_dissociation_enthalpy_kj_per_mol": 473.4}
{"bond": "C-H", "radicals_formed": "FC(F)(F)c1cc[c]c(C2CC2)c1 + [H]", "bond_dissociation_enthalpy_kj_per_mol": 470.9}
{"bond": "C-C", "radicals_formed": "F[C](F)F + [c]1cccc(C2CC2)c1", "bond_dissociation_enthalpy_kj_per_mol": 463.3}
{"bond": "C-H", "radicals_formed": "FC(F)(F)c1cccc(C2[CH]C2)c1 + [H]", "bond_dissociation_enthalpy_kj_per_mol": 456.5}
{"bond": "C-H", "radicals_formed": "FC(F)(F)c1cccc([C]2CC2)c1 + [H]", "bond_dissociation_enthalpy_kj_per_mol": 409.4}

**FC(F)(F)c1cccc(C2CCC2)c1**

{"bond": "C-F", "radicals_formed": "[F] + F[C](F)c1cccc(C2CCC2)c1", "bond_dissociation_enthalpy_kj_per_mol": 500.2}
{"bond": "C-H", "radicals_formed": "FC(F)(F)c1[c]ccc(C2CCC2)c1 + [H]", "bond_dissociation_enthalpy_kj_per_mol": 478.6}
{"bond": "C-H", "radicals_formed": "FC(F)(F)c1[c]c(C2CCC2)ccc1 + [H]", "bond_dissociation_enthalpy_kj_per_mol": 474.5}
{"bond": "C-H", "radicals_formed": "FC(F)(F)c1c[c]cc(C2CCC2)c1 + [H]", "bond_dissociation_enthalpy_kj_per_mol": 473.2}
{"bond": "C-H", "radicals_formed": "FC(F)(F)c1cc[c]c(C2CCC2)c1 + [H]", "bond_dissociation_enthalpy_kj_per_mol": 470.6}
{"bond": "C-C", "radicals_formed": "F[C](F)F + [c]1cccc(C2CCC2)c1", "bond_dissociation_enthalpy_kj_per_mol": 463.1}
{"bond": "C-C", "radicals_formed": "FC(F)(F)c1c[c]ccc1 + [CH]1CCC1", "bond_dissociation_enthalpy_kj_per_mol": 438.2}
{"bond": "C-H", "radicals_formed": "FC(F)(F)c1cccc(C2[CH]CC2)c1 + [H]", "bond_dissociation_enthalpy_kj_per_mol": 420.0}
{"bond": "C-H", "radicals_formed": "FC(F)(F)c1cccc(C2C[CH]C2)c1 + [H]", "bond_dissociation_enthalpy_kj_per_mol": 419.6}
{"bond": "C-H", "radicals_formed": "FC(F)(F)c1cccc([C]2CCC2)c1 + [H]", "bond_dissociation_enthalpy_kj_per_mol": 360.7}

**FC(F)(F)c1cccc(CCl)c1**

{"bond": "C-F", "radicals_formed": "[F] + F[C](F)c1cccc(CCl)c1", "bond_dissociation_enthalpy_kj_per_mol": 498.1}
{"bond": "C-H", "radicals_formed": "FC(F)(F)c1[c]c(CCl)ccc1 + [H]", "bond_dissociation_enthalpy_kj_per_mol": 479.7}
{"bond": "C-H", "radicals_formed": "FC(F)(F)c1[c]ccc(CCl)c1 + [H]", "bond_dissociation_enthalpy_kj_per_mol": 479.1}
{"bond": "C-H", "radicals_formed": "FC(F)(F)c1cc[c]c(CCl)c1 + [H]", "bond_dissociation_enthalpy_kj_per_mol": 475.1}
{"bond": "C-H", "radicals_formed": "FC(F)(F)c1c[c]cc(CCl)c1 + [H]", "bond_dissociation_enthalpy_kj_per_mol": 475.0}
{"bond": "C-C", "radicals_formed": "F[C](F)F + ClCc1c[c]ccc1", "bond_dissociation_enthalpy_kj_per_mol": 461.1}
{"bond": "C-C", "radicals_formed": "FC(F)(F)c1c[c]ccc1 + [CH2]Cl", "bond_dissociation_enthalpy_kj_per_mol": 421.9}
{"bond": "C-H", "radicals_formed": "FC(F)(F)c1cccc([CH]Cl)c1 + [H]", "bond_dissociation_enthalpy_kj_per_mol": 361.2}
{"bond": "C-Cl", "radicals_formed": "[CH2]c1cccc(C(F)(F)F)c1 + [Cl]", "bond_dissociation_enthalpy_kj_per_mol": 297.6}

**FC(F)(F)c1cccc(Cc2ccccc2)c1**

{"bond": "C-F", "radicals_formed": "[F] + F[C](F)c1cccc(Cc2ccccc2)c1", "bond_dissociation_enthalpy_kj_per_mol": 499.1}
{"bond": "C-H", "radicals_formed": "FC(F)(F)c1[c]ccc(Cc2ccccc2)c1 + [H]", "bond_dissociation_enthalpy_kj_per_mol": 478.8}
{"bond": "C-H", "radicals_formed": "FC(F)(F)c1[c]c(Cc2ccccc2)ccc1 + [H]", "bond_dissociation_enthalpy_kj_per_mol": 476.8}
{"bond": "C-H", "radicals_formed": "FC(F)(F)c1cc[c]c(Cc2ccccc2)c1 + [H]", "bond_dissociation_enthalpy_kj_per_mol": 473.3}
{"bond": "C-H", "radicals_formed": "FC(F)(F)c1c[c]cc(Cc2ccccc2)c1 + [H]", "bond_dissociation_enthalpy_kj_per_mol": 473.2}
{"bond": "C-H", "radicals_formed": "FC(F)(F)c1cccc(Cc2cc[c]cc2)c1 + [H]", "bond_dissociation_enthalpy_kj_per_mol": 472.8}
{"bond": "C-H", "radicals_formed": "FC(F)(F)c1cccc(Cc2[c]cccc2)c1 + [H]", "bond_dissociation_enthalpy_kj_per_mol": 471.3}
{"bond": "C-H", "radicals_formed": "FC(F)(F)c1cccc(Cc2c[c]ccc2)c1 + [H]", "bond_dissociation_enthalpy_kj_per_mol": 471.2}
{"bond": "C-C", "radicals_formed": "F[C](F)F + [c]1cccc(Cc2ccccc2)c1", "bond_dissociation_enthalpy_kj_per_mol": 462.7}
{"bond": "C-C", "radicals_formed": "FC(F)(F)c1c[c]ccc1 + [CH2]c1ccccc1", "bond_dissociation_enthalpy_kj_per_mol": 382.5}
{"bond": "C-C", "radicals_formed": "[CH2]c1cccc(C(F)(F)F)c1 + [c]1ccccc1", "bond_dissociation_enthalpy_kj_per_mol": 379.7}
{"bond": "C-H", "radicals_formed": "FC(F)(F)c1cccc([CH]c2ccccc2)c1 + [H]", "bond_dissociation_enthalpy_kj_per_mol": 348.3}

**FC(F)(F)c1cccc(Cl)c1**

{"bond": "C-F", "radicals_formed": "[F] + F[C](F)c1cccc(Cl)c1", "bond_dissociation_enthalpy_kj_per_mol": 497.1}
{"bond": "C-H", "radicals_formed": "FC(F)(F)c1[c]c(Cl)ccc1 + [H]", "bond_dissociation_enthalpy_kj_per_mol": 485.1}
{"bond": "C-H", "radicals_formed": "FC(F)(F)c1[c]ccc(Cl)c1 + [H]", "bond_dissociation_enthalpy_kj_per_mol": 480.8}
{"bond": "C-H", "radicals_formed": "FC(F)(F)c1cc[c]c(Cl)c1 + [H]", "bond_dissociation_enthalpy_kj_per_mol": 480.7}
{"bond": "C-H", "radicals_formed": "FC(F)(F)c1c[c]cc(Cl)c1 + [H]", "bond_dissociation_enthalpy_kj_per_mol": 475.1}
{"bond": "C-C", "radicals_formed": "F[C](F)F + Clc1c[c]ccc1", "bond_dissociation_enthalpy_kj_per_mol": 459.0}
{"bond": "C-Cl", "radicals_formed": "FC(F)(F)c1c[c]ccc1 + [Cl]", "bond_dissociation_enthalpy_kj_per_mol": 404.0}

**FCc1cccc(-c2cccs2)c1**

{"bond": "C-C", "radicals_formed": "FCc1c[c]ccc1 + [c]1cccs1", "bond_dissociation_enthalpy_kj_per_mol": 517.0}
{"bond": "C-H", "radicals_formed": "FCc1cccc(-c2cc[c]s2)c1 + [H]", "bond_dissociation_enthalpy_kj_per_mol": 492.2}
{"bond": "C-H", "radicals_formed": "FCc1cccc(-c2c[c]cs2)c1 + [H]", "bond_dissociation_enthalpy_kj_per_mol": 483.0}
{"bond": "C-H", "radicals_formed": "FCc1cccc(-c2[c]ccs2)c1 + [H]", "bond_dissociation_enthalpy_kj_per_mol": 481.8}
{"bond": "C-H", "radicals_formed": "FCc1[c]ccc(-c2cccs2)c1 + [H]", "bond_dissociation_enthalpy_kj_per_mol": 473.0}
{"bond": "C-H", "radicals_formed": "FCc1cc[c]c(-c2cccs2)c1 + [H]", "bond_dissociation_enthalpy_kj_per_mol": 472.8}
{"bond": "C-H", "radicals_formed": "FCc1c[c]cc(-c2cccs2)c1 + [H]", "bond_dissociation_enthalpy_kj_per_mol": 472.4}
{"bond": "C-H", "radicals_formed": "FCc1[c]c(-c2cccs2)ccc1 + [H]", "bond_dissociation_enthalpy_kj_per_mol": 471.4}
{"bond": "C-C", "radicals_formed": "[CH2]F + [c]1cccc(-c2cccs2)c1", "bond_dissociation_enthalpy_kj_per_mol": 432.5}
{"bond": "C-F", "radicals_formed": "[F] + [CH2]c1cccc(-c2cccs2)c1", "bond_dissociation_enthalpy_kj_per_mol": 414.7}
{"bond": "C-H", "radicals_formed": "F[CH]c1cccc(-c2cccs2)c1 + [H]", "bond_dissociation_enthalpy_kj_per_mol": 365.5}

**FCc1cccc(CCl)c1**

{"bond": "C-H", "radicals_formed": "FCc1cc[c]c(CCl)c1 + [H]", "bond_dissociation_enthalpy_kj_per_mol": 474.7}
{"bond": "C-H", "radicals_formed": "FCc1[c]c(CCl)ccc1 + [H]", "bond_dissociation_enthalpy_kj_per_mol": 473.3}
{"bond": "C-H", "radicals_formed": "FCc1c[c]cc(CCl)c1 + [H]", "bond_dissociation_enthalpy_kj_per_mol": 472.6}
{"bond": "C-H", "radicals_formed": "FCc1[c]ccc(CCl)c1 + [H]", "bond_dissociation_enthalpy_kj_per_mol": 472.4}
{"bond": "C-C", "radicals_formed": "[CH2]F + ClCc1c[c]ccc1", "bond_dissociation_enthalpy_kj_per_mol": 432.7}
{"bond": "C-C", "radicals_formed": "FCc1c[c]ccc1 + [CH2]Cl", "bond_dissociation_enthalpy_kj_per_mol": 421.4}
{"bond": "C-F", "radicals_formed": "[F] + [CH2]c1cccc(CCl)c1", "bond_dissociation_enthalpy_kj_per_mol": 413.9}
{"bond": "C-H", "radicals_formed": "F[CH]c1cccc(CCl)c1 + [H]", "bond_dissociation_enthalpy_kj_per_mol": 365.2}
{"bond": "C-H", "radicals_formed": "FCc1cccc([CH]Cl)c1 + [H]", "bond_dissociation_enthalpy_kj_per_mol": 360.7}
{"bond": "C-Cl", "radicals_formed": "[CH2]c1cccc(CF)c1 + [Cl]", "bond_dissociation_enthalpy_kj_per_mol": 298.7}